Tautomers (computed, isolated molecules, 298.15 K, machine-learned potential, ±0.8 kcal/mol):

{"tautomer_a": "N#CCNC(=O)c1cccc(-c2ccccc2)c1", "tautomer_b": "N#CCN=C(O)c1cccc(-c2ccccc2)c1", "delta_h_a_to_b_kcal_per_mol": 12.8, "delta_g_a_to_b_kcal_per_mol": 12.9, "b_at_equilibrium": "<1"}